**Reaction energies (calculated, isolated molecules, 298.15 K, from a machine-learned potential, ±0.03 eV)**

reaction                                                                                                type                                                            reaction enthalpy (eV)  ΔG (eV)  log10 K
N#Cc1cnccc1C(=O)OCCl + hydrogen chloride (Cl) -> COC(=O)c1ccncc1C#N + chlorine (ClCl)                   reverse of the chlorination of a saturated carbon               1.173                   1.138    -19.2
COC(=O)c1ccncc1C + methyl formate (COC=O) -> COC(=O)c1ccncc1C(=O)OC + methane (C)                       reverse of the exchange of groups with methane                  -0.210                  -0.121   2.1
COC(=O)c1ccncc1C(C)(C)CCl + hydrogen chloride (Cl) -> COC(=O)c1ccncc1C(C)(C)C + chlorine (ClCl)         reverse of the chlorination of a saturated carbon               1.243                   1.213    -20.5
COC(=O)c1ccnc([N+](=O)[O-])c1C(C)=O + water (O) -> COC(=O)c1ccncc1C(C)=O + nitric acid (O[N+](=O)[O-])  reverse of the nitration of the aromatic ring with nitric acid  1.111                   1.052    -17.8
COC(=O)c1c(Cl)cncc1C(N)=O + hydrogen chloride (Cl) -> COC(=O)c1ccncc1C(N)=O + chlorine (ClCl)           reverse of the chlorination of the aromatic ring                1.155                   1.142    -19.3
COC(=O)c1ccncc1C1(Cl)CC1 + hydrogen chloride (Cl) -> COC(=O)c1ccncc1C1CC1 + chlorine (ClCl)             reverse of the chlorination of a saturated carbon               1.190                   1.154    -19.5